Acidities, computed (gas phase, 298.15 K, ±0.02 eV)

**O=P(O)(O)C1CCCO1**

ion formed: atom, deprotonation enthalpy (eV)
- O=P([O-])(O)C1CCCO1: O, 14.265

**C#CCCC(C)Br**

- [C-]#CCCC(C)Br: C, 16.227

**NC(=O)c1csc(O)n1**

- NC(=O)c1csc([O-])n1: O, 14.013
- [NH-]C(=O)c1csc(O)n1: N, 15.542